Computed bond strengths (isolated molecules, 298.15 K, from a machine-learned potential, ±0.02 eV):

**CC(=O)CC(Cl)CC(C)=O**

bond,radicals formed,bond dissociation enthalpy (eV)
C-C,[CH3] (methyl radical) + CC(=O)CC(Cl)C[C]=O,3.728
C-C,C[C]=O (acetyl radical) + [CH2]C(Cl)CC(C)=O,3.642
C-C,[CH2]C(C)=O + CC(=O)C[CH]Cl,3.625
C-Cl,CC(=O)C[CH]CC(C)=O + [Cl] (chlorine atom),3.633
C-H,[CH2]C(=O)CC(Cl)CC(C)=O + [H] (hydrogen atom),4.155
C-H,CC(=O)[CH]C(Cl)CC(C)=O + [H] (hydrogen atom),4.059
C-H,CC(=O)C[C](Cl)CC(C)=O + [H] (hydrogen atom),4.162

**CC(=O)CC(Cl)COC(F)(F)F**

bond,radicals formed,bond dissociation enthalpy (eV)
C-C,[CH3] (methyl radical) + O=[C]CC(Cl)COC(F)(F)F,3.736
C-C,C[C]=O (acetyl radical) + [CH2]C(Cl)COC(F)(F)F,3.635
C-C,[CH2]C(C)=O + FC(F)(F)OC[CH]Cl,3.636
C-Cl,CC(=O)C[CH]COC(F)(F)F + [Cl] (chlorine atom),3.645
C-C,CC(=O)C[CH]Cl + [CH2]OC(F)(F)F,3.859
C-O,[CH2]C(Cl)CC(C)=O + [O]C(F)(F)F,4.251
C-O,CC(=O)CC(Cl)C[O] + F[C](F)F,4.507
C-F,CC(=O)CC(Cl)CO[C](F)F + [F] (fluorine atom),5.556
C-H,[CH2]C(=O)CC(Cl)COC(F)(F)F + [H] (hydrogen atom),4.183
C-H,CC(=O)[CH]C(Cl)COC(F)(F)F + [H] (hydrogen atom),4.101
C-H,CC(=O)C[C](Cl)COC(F)(F)F + [H] (hydrogen atom),4.216
C-H,CC(=O)CC(Cl)[CH]OC(F)(F)F + [H] (hydrogen atom),4.291